# Geometry (calculated, isolated molecules, Å, at the energy minimum)

17
C4H8N2O2S
H 2.3076 1.0912 -1.3626
H 2.3671 -0.0403 1.3220
H -1.1982 1.6031 -0.8272
O 0.8451 -0.2132 -0.9461
N 2.7793 0.2295 0.4402
H -1.3578 1.3565 0.9320
C -0.7097 1.2282 0.0701
C -0.2955 -0.2281 -0.1049
H 3.2888 -0.5479 0.0421
S 0.8648 2.0691 0.3512
H -1.2024 -1.3080 -1.8270
H -0.0586 -0.6540 0.8748
C -1.3316 -1.0661 -0.7809
N -2.3862 -1.5275 -0.2347
O -2.4564 -1.1414 1.1145
C 1.8032 0.7243 -0.4732
H -3.2595 -1.5755 1.4098

Structure: N[C@H]1O[C@H](/C=N\O)CS1

17
C4H8N2O2S
H -1.6022 0.8423 1.5687
C -0.1623 -0.3361 -0.3373
O -0.4411 1.0319 -0.1114
N 0.1928 -1.6035 -2.4213
H 1.9549 -0.3859 0.1439
O -0.0927 -2.6773 -1.5617
C 0.1483 -0.4981 -1.7893
C 1.0106 -0.7075 0.5779
N -0.5126 2.5763 1.6817
H -0.0620 -3.4297 -2.1561
H 0.3858 2.9573 1.4185
S 0.6795 0.2129 2.1016
C -0.6210 1.2253 1.2823
H 0.3666 0.3852 -2.3741
H -1.0268 -0.9531 -0.0711
H -1.2530 3.1364 1.2831
H 1.0353 -1.7766 0.7646

Structure: N[C@H]1O[C@@H](/C=N\O)CS1

46
C14H22ClN5O3S
N -1.6067 -2.3101 -0.2069
O 3.0074 -0.4320 -1.1598
H -3.7945 -3.2519 2.1685
H 2.7620 0.3067 0.7400
H -0.0562 3.2279 0.0080
N -0.4022 -2.0591 -0.0355
C -3.2629 -4.0974 0.1878
O 3.2627 1.8468 -3.8077
C 0.8652 0.0575 -0.3093
C 2.2765 -0.4284 0.0977
C 0.6726 1.8612 1.4980
C 3.4097 1.3290 -2.7307
H 0.0374 -0.1845 1.6390
C 0.9015 2.9349 0.4456
C 1.2786 1.1475 -1.3273
C -3.5499 -2.9943 1.1499
H 1.9796 3.1768 -1.4100
H -1.4216 -3.6879 1.4172
H 1.5132 -2.2313 0.7304
O -3.7055 1.4115 -0.1841
N -1.3219 0.8341 0.4947
H 1.6253 1.6223 1.9784
H 4.3155 1.4888 -2.1192
H -4.6513 1.5400 -0.2668
C 0.1058 -1.0867 -1.0115
Cl -0.0417 1.6583 -2.4295
C 0.0534 0.6022 0.8799
H -3.3123 -5.1164 0.5371
N 2.3691 -1.6972 0.7163
H 2.8203 -1.6809 1.6130
H 0.0039 2.2311 2.2742
H -1.5369 1.3446 -0.3456
H 2.7954 2.1893 -0.2089
H -0.7192 -0.7075 -1.6100
N -3.6110 0.6662 1.0257
H 1.9294 -0.1808 -2.9150
H -3.5226 -3.9393 -0.8469
C 2.3801 0.4051 -2.1102
C -2.1281 -3.2603 0.7181
C -2.3686 0.4469 1.2629
S 1.5234 4.4807 1.1603
H -3.9970 -2.0874 0.7733
C 1.8195 2.4139 -0.6496
H 0.7998 -1.6324 -1.6537
H 2.6511 3.9626 1.6648
H -2.1480 -0.1200 2.1575

Structure: N[C@H]1O[C@H](C=O)[C@]2(Cl)C[C@H](S)C[C@@H](N/C=N\O)[C@]12C/N=N/C1CC1

46
C14H22ClN5O3S
O -2.8001 0.1003 4.2894
H -3.7163 -0.2469 -4.9229
H 3.9534 0.4316 3.3694
C -0.1795 -1.2622 0.7450
H -4.5153 0.1984 -3.3392
N 1.5587 -0.0293 -1.1606
H 1.4884 -0.3292 3.0526
C -2.4911 -0.6499 -3.1297
C 2.1727 1.5242 2.2614
H -1.5586 -0.6684 -3.6778
C 1.2656 0.8050 0.0143
H -0.5641 -1.6662 -0.1921
H 3.6243 0.4310 -1.4040
H 1.0387 1.8346 -0.2974
O 3.9137 0.3973 -3.7298
O -1.2099 -1.4599 1.6933
S 3.6571 1.7351 3.2820
H -3.2160 -0.0192 2.3169
C -1.2568 0.7911 -0.1131
H -4.0262 -2.0691 -2.4272
H 0.8056 -2.9064 1.3450
N -1.2932 0.2313 -1.4660
C -3.4933 -1.7608 -3.3128
C -3.7853 -0.4025 -3.8581
N 1.0280 -1.9295 1.1940
H -2.1920 0.5647 0.3982
C -0.0329 0.2710 0.6715
H 0.9070 1.0774 3.9596
Cl -0.9671 2.2628 2.3868
H 2.9067 -0.1051 1.0913
C -2.4892 -0.0945 3.1436
N -2.4359 -0.1161 -1.8079
H -0.6019 -0.9368 3.6082
H 3.2614 1.4848 0.4230
N 2.6171 0.2343 -3.1897
H -3.2206 -2.5473 -3.9981
H 1.8110 2.5459 2.1204
H 0.7404 -0.0988 -1.7595
C -0.1885 0.6418 2.1756
H 3.7390 0.4108 -4.6723
C 2.4955 0.8909 0.9196
H -1.1721 1.8718 -0.2229
C -1.0867 -0.5011 2.7329
C 1.1186 0.6933 2.9627
H 1.7052 -1.8887 0.4395
C 2.6842 0.2587 -1.9151

Structure: N[C@H]1O[C@H](C=O)[C@@]2(Cl)C[C@@H](S)C[C@@H](N/C=N/O)[C@@]12C/N=N/C1CC1